# Bond strengths (calculated, gas phase, 298.15 K, from a machine-learned potential, ±0.6 kcal/mol)

## CC(C)(C)c1ccc(F)cc1

bond: radicals formed; bond dissociation enthalpy (kcal/mol)
C-F: CC(C)(C)c1cc[c]cc1 + fluorine atom, [F]; 126.8
C-H: CC(C)(C)c1c[c]c(F)cc1 + hydrogen atom, [H]; 114.8
C-H: CC(C)(C)c1[c]cc(F)cc1 + hydrogen atom, [H]; 111.6
C-H: [CH2]C(C)(C)c1ccc(F)cc1 + hydrogen atom, [H]; 102.0
C-C: tert-butyl radical, C[C](C)C + Fc1cc[c]cc1; 99.0
C-C: methyl radical, [CH3] + C[C](C)c1ccc(F)cc1; 76.0

## CS(=O)(=O)c1ccc2cc(C(=O)O)oc2c1

C-H: CS(=O)(=O)c1ccc2[c]c(C(=O)O)oc2c1 + hydrogen atom, [H]; 121.5
C-H: CS(=O)(=O)c1[c]c2oc(C(=O)O)cc2cc1 + hydrogen atom, [H]; 117.2
C-H: CS(=O)(=O)c1[c]cc2cc(C(=O)O)oc2c1 + hydrogen atom, [H]; 115.0
C-H: CS(=O)(=O)c1c[c]c2cc(C(=O)O)oc2c1 + hydrogen atom, [H]; 114.3
O-H: CS(=O)(=O)c1ccc2cc(C([O])=O)oc2c1 + hydrogen atom, [H]; 111.3
C-C: CS(=O)(=O)c1ccc2c[c]oc2c1 + O=[C]O; 111.1
C-O: CS(=O)(=O)c1ccc2cc([C]=O)oc2c1 + hydroxyl radical, [OH]; 109.3
C-H: [CH2]S(=O)(=O)c1ccc2cc(C(=O)O)oc2c1 + hydrogen atom, [H]; 104.2
C-S: C[S](=O)=O + O=C(O)c1cc2cc[c]cc2o1; 82.8
C-S: methyl radical, [CH3] + O=C(O)c1cc2ccc([S](=O)=O)cc2o1; 72.0